A relaxed molecule: calculated positions (Å); atoms in no particular order

Positions:
H1 0.68 0.12 1.67
O2 0.01 -0.01 -2.12
N3 -2.42 -0.38 2.62
H4 -1.51 0.62 -0.23
C5 -1.09 -0.19 0.37
H6 -1.22 -1.10 -0.21
N7 1.14 0.19 -1.69
H8 2.38 0.40 -0.01
O9 2.13 0.37 -2.39
C10 -1.84 -0.30 1.62
C11 0.38 0.06 0.63
C12 1.35 0.22 -0.26

Bonds of each atom but hydrogen, with their lengths:
O2: N7 1.23
N3: C10 1.16
C5: H4 1.09, H6 1.09, C10 1.46, C11 1.51
N7: O2 1.23, O9 1.23, C12 1.45
O9: N7 1.23
C10: N3 1.16, C5 1.46
C11: H1 1.08, C5 1.51, C12 1.33
C12: N7 1.45, H8 1.08, C11 1.33

Double bonds: O2=N7, C11=C12
Triple bond: N3#C10

SMILES: N#CC/C=C\[N+](=O)[O-]

Atoms in the order of the SMILES: N3, C10, C5, C11, C12, N7, O2, O9